**Computed conformers (gas phase, atoms numbered as in the SMILES, hydrogens last, ±0.4 kJ/mol)**

C[C@H](CC[C@@H]1OCOC[C@@H]1N(C)N)n1nnc(C(=O)O)n1:

| conformer | shape | energy above the lowest (kJ/mol) |
| --- | --- | --- |
| 1 | C1-C2-C3-C4 -178°; C2-C3-C4-C5 -86°; C3-C4-C5-O6 -173°; C9-C10-N11-C12 -54°; C10-N11-N13-H39 152°; C4 on C5 equatorial; N11 on C10 axial; hydrogen bond O20-H···N21 2.16 Å | 0.00 |
| 2 | C1-C2-C3-C4 65°; C2-C3-C4-C5 175°; C3-C4-C5-O6 -63°; C9-C10-N11-C12 -56°; C10-N11-N13-H39 151°; C4 on C5 equatorial; N11 on C10 axial | 6.32 |
| 3 | C1-C2-C3-C4 -60°; C2-C3-C4-C5 -174°; C3-C4-C5-O6 -164°; C9-C10-N11-C12 -55°; C10-N11-N13-H39 -163°; C4 on C5 equatorial; N11 on C10 axial; hydrogen bond O20-H···N21 2.20 Å | 15.02 |
| 4 | C1-C2-C3-C4 -176°; C2-C3-C4-C5 -59°; C3-C4-C5-O6 58°; C9-C10-N11-C12 63°; C10-N11-N13-H39 70°; C4 on C5 equatorial; N11 on C10 axial | 18.28 |
| 5 | C1-C2-C3-C4 65°; C2-C3-C4-C5 176°; C3-C4-C5-O6 -168°; C9-C10-N11-C12 25°; C10-N11-N13-H39 -86°; C4 on C5 equatorial; N11 on C10 axial | 18.97 |

CN(c1cc(S)nnn1)[C@H]1CCCCC[C@@]1(CCO)OC(F)(F)F:

| conformer | shape | energy above the lowest (kJ/mol) |
| --- | --- | --- |
| 1 | C1-N2-C3-C4 -9°; C4-C5-S6-H29 -1°; C1-N2-C10-C11 -65°; C15-C16-C17-C18 -61°; C16-C17-C18-O19 -177° | 0.00 |
| 2 | C1-N2-C3-C4 0°; C4-C5-S6-H29 -179°; C1-N2-C10-C11 -49°; C15-C16-C17-C18 156°; C16-C17-C18-O19 165° | 0.51 |
| 3 | C1-N2-C3-C4 -1°; C4-C5-S6-H29 -180°; C1-N2-C10-C11 -59°; C15-C16-C17-C18 40°; C16-C17-C18-O19 -84° | 2.74 |
| 4 | C1-N2-C3-C4 168°; C4-C5-S6-H29 2°; C1-N2-C10-C11 -67°; C15-C16-C17-C18 -50°; C16-C17-C18-O19 -59° | 6.02 |
| 5 | C1-N2-C3-C4 157°; C4-C5-S6-H29 -177°; C1-N2-C10-C11 -64°; C15-C16-C17-C18 -177°; C16-C17-C18-O19 97° | 14.19 |